Conformers (calculated, gas phase, atoms numbered as in the SMILES, hydrogens last, from a machine-learned potential, ±0.1 kcal/mol):

**CN[C@H](O)[C@]1(Cl)CNC[C@@]1(C)NC(=O)Nc1cccnc1C(=O)O**

{"conformer": "1", "shape": "C1-N2-C3-O4 -71°; N2-C3-O4-H30 179°; N2-C3-C5-Cl6 180°; C9-C10-N12-C13 -164°; C10-N12-C13-O14 11°; hydrogen bond N15-H···O23 1.83 Å; hydrogen bond O24-H···N20 1.91 Å", "delta_e_kcal_per_mol": 0.00}
{"conformer": "2", "shape": "C1-N2-C3-O4 -64°; N2-C3-O4-H30 63°; N2-C3-C5-Cl6 59°; C9-C10-N12-C13 -55°; C10-N12-C13-O14 10°; hydrogen bond N12-H···O4 2.14 Å; hydrogen bond N15-H···O23 1.82 Å", "delta_e_kcal_per_mol": 1.83}
{"conformer": "3", "shape": "C1-N2-C3-O4 46°; N2-C3-O4-H30 176°; N2-C3-C5-Cl6 -175°; C9-C10-N12-C13 -72°; C10-N12-C13-O14 -169°; hydrogen bond N15-H···O23 1.83 Å; hydrogen bond O24-H···N20 1.91 Å", "delta_e_kcal_per_mol": 3.19}
{"conformer": "4", "shape": "C1-N2-C3-O4 -73°; N2-C3-O4-H30 -177°; N2-C3-C5-Cl6 171°; C9-C10-N12-C13 -58°; C10-N12-C13-O14 175°; hydrogen bond N15-H···O23 1.86 Å; hydrogen bond O24-H···N20 1.90 Å", "delta_e_kcal_per_mol": 4.15}
{"conformer": "5", "shape": "C1-N2-C3-O4 -56°; N2-C3-O4-H30 -77°; N2-C3-C5-Cl6 77°; C9-C10-N12-C13 -65°; C10-N12-C13-O14 8°; hydrogen bond N15-H···O23 1.81 Å", "delta_e_kcal_per_mol": 4.68}

**CN[C@H](O)[C@@]1(Cl)CNC[C@]1(C)NC(=O)Nc1cccnc1C(=O)O**

{"conformer": "1", "shape": "C1-N2-C3-O4 -63°; N2-C3-O4-H30 -74°; N2-C3-C5-Cl6 62°; C9-C10-N12-C13 54°; C10-N12-C13-O14 -11°; hydrogen bond N12-H···N2 2.16 Å; hydrogen bond N15-H···O23 1.83 Å; hydrogen bond O24-H···N20 1.91 Å", "delta_e_kcal_per_mol": 0.00}
{"conformer": "2", "shape": "C1-N2-C3-O4 -66°; N2-C3-O4-H30 -74°; N2-C3-C5-Cl6 -65°; C9-C10-N12-C13 -33°; C10-N12-C13-O14 6°; hydrogen bond O4-H···N8 2.01 Å; hydrogen bond N15-H···O23 1.82 Å; hydrogen bond O24-H···N20 1.91 Å", "delta_e_kcal_per_mol": 3.24}
{"conformer": "3", "shape": "C1-N2-C3-O4 -68°; N2-C3-O4-H30 73°; N2-C3-C5-Cl6 58°; C9-C10-N12-C13 55°; C10-N12-C13-O14 -12°; hydrogen bond N12-H···N2 2.18 Å; hydrogen bond N15-H···O23 1.82 Å", "delta_e_kcal_per_mol": 7.91}
{"conformer": "4", "shape": "C1-N2-C3-O4 -59°; N2-C3-O4-H30 -65°; N2-C3-C5-Cl6 53°; C9-C10-N12-C13 65°; C10-N12-C13-O14 -10°; hydrogen bond N15-H···O23 1.81 Å", "delta_e_kcal_per_mol": 11.41}
{"conformer": "5", "shape": "C1-N2-C3-O4 -75°; N2-C3-O4-H30 -33°; N2-C3-C5-Cl6 -56°; C9-C10-N12-C13 54°; C10-N12-C13-O14 7°; hydrogen bond N15-H···O23 1.81 Å", "delta_e_kcal_per_mol": 12.46}

**CN[C@H](O)[C@]1(OC)CC[C@H]1/C=N\c1ocnc1CCO**

{"conformer": "1", "shape": "C1-N2-C3-O4 -59°; N2-C3-O4-H26 -82°; N2-C3-C5-O6 66°; C3-C5-O6-C7 -148°; C9-C10-C11-N12 -175°; hydrogen bond O4-H···O6 2.23 Å; hydrogen bond O20-H···N12 1.94 Å", "delta_e_kcal_per_mol": 0.00}
{"conformer": "2", "shape": "C1-N2-C3-O4 -69°; N2-C3-O4-H26 -148°; N2-C3-C5-O6 173°; C3-C5-O6-C7 55°; C9-C10-C11-N12 -149°; hydrogen bond O4-H···O6 2.15 Å; hydrogen bond O20-H···N16 2.09 Å", "delta_e_kcal_per_mol": 1.41}
{"conformer": "3", "shape": "C1-N2-C3-O4 -69°; N2-C3-O4-H26 -170°; N2-C3-C5-O6 179°; C3-C5-O6-C7 -171°; C9-C10-C11-N12 -65°; hydrogen bond O4-H···O6 2.14 Å; hydrogen bond O20-H···N16 2.09 Å", "delta_e_kcal_per_mol": 2.13}
{"conformer": "4", "shape": "C1-N2-C3-O4 -155°; N2-C3-O4-H26 35°; N2-C3-C5-O6 -65°; C3-C5-O6-C7 -67°; C9-C10-C11-N12 -89°; hydrogen bond O20-H···N16 2.08 Å", "delta_e_kcal_per_mol": 2.38}
{"conformer": "5", "shape": "C1-N2-C3-O4 -160°; N2-C3-O4-H26 -49°; N2-C3-C5-O6 -67°; C3-C5-O6-C7 -65°; C9-C10-C11-N12 -70°; hydrogen bond O20-H···N12 1.96 Å", "delta_e_kcal_per_mol": 4.80}

**CN[C@H](O)[C@@]1(OC)CC[C@H]1/C=N\c1ocnc1CCO**

{"conformer": "1", "shape": "C1-N2-C3-O4 -76°; N2-C3-O4-H26 -34°; N2-C3-C5-O6 -61°; C3-C5-O6-C7 -171°; C9-C10-C11-N12 -96°; hydrogen bond O20-H···N12 1.96 Å", "delta_e_kcal_per_mol": 0.00}
{"conformer": "2", "shape": "C1-N2-C3-O4 -87°; N2-C3-O4-H26 -29°; N2-C3-C5-O6 39°; C3-C5-O6-C7 62°; C9-C10-C11-N12 -166°; hydrogen bond O20-H···N12 1.94 Å", "delta_e_kcal_per_mol": 0.76}
{"conformer": "3", "shape": "C1-N2-C3-O4 -75°; N2-C3-O4-H26 56°; N2-C3-C5-O6 175°; C3-C5-O6-C7 58°; C9-C10-C11-N12 176°; hydrogen bond O20-H···N12 1.92 Å", "delta_e_kcal_per_mol": 2.42}
{"conformer": "4", "shape": "C1-N2-C3-O4 -77°; N2-C3-O4-H26 -34°; N2-C3-C5-O6 -61°; C3-C5-O6-C7 -172°; C9-C10-C11-N12 -86°", "delta_e_kcal_per_mol": 2.88}
{"conformer": "5", "shape": "C1-N2-C3-O4 -69°; N2-C3-O4-H26 68°; N2-C3-C5-O6 -162°; C3-C5-O6-C7 -77°; C9-C10-C11-N12 -133°; hydrogen bond O20-H···N16 2.09 Å", "delta_e_kcal_per_mol": 3.71}

**CN[C@H](O)[C@H]1[C@@H]2C[C@@](N)(S(N)(=O)=O)CS[C@]12C**

{"conformer": "1", "shape": "C1-N2-C3-O4 -61°; N2-C3-O4-H23 72°; N2-C3-C5-C6 -146°; C7-C8-N9-H28 46°; C7-C8-S10-N11 180°", "delta_e_kcal_per_mol": 0.00}
{"conformer": "2", "shape": "C1-N2-C3-O4 -53°; N2-C3-O4-H23 -68°; N2-C3-C5-C6 118°; C7-C8-N9-H28 173°; C7-C8-S10-N11 -63°", "delta_e_kcal_per_mol": 0.50}
{"conformer": "3", "shape": "C1-N2-C3-O4 -173°; N2-C3-O4-H23 43°; N2-C3-C5-C6 -170°; C7-C8-N9-H28 179°; C7-C8-S10-N11 -61°", "delta_e_kcal_per_mol": 0.81}
{"conformer": "4", "shape": "C1-N2-C3-O4 -74°; N2-C3-O4-H23 -42°; N2-C3-C5-C6 107°; C7-C8-N9-H28 -179°; C7-C8-S10-N11 -62°", "delta_e_kcal_per_mol": 1.28}
{"conformer": "5", "shape": "C1-N2-C3-O4 -164°; N2-C3-O4-H23 40°; N2-C3-C5-C6 99°; C7-C8-N9-H28 -178°; C7-C8-S10-N11 -62°", "delta_e_kcal_per_mol": 1.55}

**CN[C@H](O)[C@@H]1[C@H]2C[C@](N)(S(N)(=O)=O)CS[C@@]12C**

{"conformer": "1", "shape": "C1-N2-C3-O4 62°; N2-C3-O4-H23 -87°; N2-C3-C5-C6 -83°; C7-C8-N9-H28 -175°; C7-C8-S10-N11 180°", "delta_e_kcal_per_mol": 0.00}
{"conformer": "2", "shape": "C1-N2-C3-O4 -176°; N2-C3-O4-H23 -55°; N2-C3-C5-C6 -101°; C7-C8-N9-H28 174°; C7-C8-S10-N11 179°", "delta_e_kcal_per_mol": 0.37}
{"conformer": "3", "shape": "C1-N2-C3-O4 -59°; N2-C3-O4-H23 -165°; N2-C3-C5-C6 -87°; C7-C8-N9-H28 178°; C7-C8-S10-N11 -61°", "delta_e_kcal_per_mol": 0.38}
{"conformer": "4", "shape": "C1-N2-C3-O4 -59°; N2-C3-O4-H23 154°; N2-C3-C5-C6 143°; C7-C8-N9-H28 -65°; C7-C8-S10-N11 178°", "delta_e_kcal_per_mol": 1.34}
{"conformer": "5", "shape": "C1-N2-C3-O4 -174°; N2-C3-O4-H23 -55°; N2-C3-C5-C6 -101°; C7-C8-N9-H28 -20°; C7-C8-S10-N11 72°", "delta_e_kcal_per_mol": 1.92}